## Bond strengths (calculated, isolated molecules, 298.15 K, machine-learned potential, ±1.8 kJ/mol)

### COCC(=C=O)CCO

bond: radicals formed, bond dissociation enthalpy (kJ/mol)
- C-O: [CH3] + [O]CC(=C=O)CCO, 353.0
- C-O: C[O] + [CH2]C(=C=O)CCO, 322.6
- C-C: [CH2]OC + O=C=[C]CCO, 375.6
- C-C: COC[C]=C=O + [CH2]CO, 393.5
- C-C: [CH2]C(=C=O)COC + [CH2]O, 330.8
- C-O: [CH2]CC(=C=O)COC + [OH], 407.9
- C-H: [CH2]OCC(=C=O)CCO + [H], 407.4
- C-H: CO[CH]C(=C=O)CCO + [H], 381.7
- C-H: COCC(=C=O)[CH]CO + [H], 389.1
- C-H: COCC(=C=O)C[CH]O + [H], 394.3
- O-H: COCC(=C=O)CC[O] + [H], 447.7

### COCC(C)=C=O

- C-O: [CH3] + CC(=C=O)C[O], 357.4
- C-O: C[O] + [CH2]C(C)=C=O, 314.0
- C-C: [CH2]OC + C[C]=C=O, 363.8
- C-C: COC[C]=C=O + [CH3], 381.2
- C-H: [CH2]OCC(C)=C=O + [H], 404.0
- C-H: CO[CH]C(C)=C=O + [H], 374.4
- C-H: [CH2]C(=C=O)COC + [H], 380.9

### COCCC=C=O

- C-O: [CH3] + [O]CCC=C=O, 352.5
- C-O: C[O] + [CH2]CC=C=O, 362.7
- C-C: [CH2]OC + [CH2]C=C=O, 317.0
- C-C: [CH2]COC + [CH]=C=O, 389.8
- C-H: [CH2]OCCC=C=O + [H], 403.6
- C-H: CO[CH]CC=C=O + [H], 399.0
- C-H: COC[CH]C=C=O + [H], 370.4
- C-H: COCC[C]=C=O + [H], 424.8

### CP(C)CC=C=O

- C-P: [CH3] + C[P]CC=C=O, 312.7
- C-P: C[P]C + [CH2]C=C=O, 259.2
- C-C: [CH2]P(C)C + [CH]=C=O, 365.0
- C-H: [CH2]P(C)CC=C=O + [H], 406.7
- C-H: CP(C)[CH]C=C=O + [H], 363.0
- C-H: CP(C)C[C]=C=O + [H], 412.8

### CSC(C)=C=O

- C-S: [CH3] + CC([S])=C=O, 245.8
- C-S: C[S] + C[C]=C=O, 311.1
- C-C: CS[C]=C=O + [CH3], 322.1
- C-H: [CH2]SC(C)=C=O + [H], 397.7
- C-H: [CH2]C(=C=O)SC + [H], 381.1

### CSCC=C=O

- C-S: [CH3] + O=C=CC[S], 314.5
- C-S: C[S] + [CH2]C=C=O, 259.5
- C-C: [CH2]SC + [CH]=C=O, 354.9
- C-H: [CH2]SCC=C=O + [H], 394.4
- C-H: CS[CH]C=C=O + [H], 363.0
- C-H: CSC[C]=C=O + [H], 426.4

### C[Si](C)(C)CC=C=O

- C-Si: [CH3] + C[Si](C)CC=C=O, 387.7
- C-Si: C[Si](C)C + [CH2]C=C=O, 331.3
- C-C: [CH2][Si](C)(C)C + [CH]=C=O, 375.1
- C-H: [CH2][Si](C)(C)CC=C=O + [H], 423.2
- C-H: C[Si](C)(C)[CH]C=C=O + [H], 359.3
- C-H: C[Si](C)(C)C[C]=C=O + [H], 401.1

### N#CCC(F)=C=O

- C-C: [C]#N + [CH2]C(F)=C=O, 391.5
- C-C: [CH2]C#N + O=C=[C]F, 343.6
- C-F: N#CC[C]=C=O + [F], 421.6
- C-H: N#C[CH]C(F)=C=O + [H], 335.9